**Computed reaction energies (gas phase, 298.15 K, ±3 kJ/mol)**

{"reaction": "C#Cc1ccc(C=O)cc1F + O = C#Cc1ccc(C(O)O)cc1F", "delta_h_kj_per_mol": -17}
{"reaction": "C#Cc1ccc(C=O)cc1F + [H][H] = C#Cc1ccc(CO)cc1F", "delta_h_kj_per_mol": -61}
{"reaction": "C#Cc1ccc(C=O)cc1F + OO = C#Cc1ccc(C(=O)O)cc1F + O", "delta_h_kj_per_mol": -365}
{"reaction": "C#Cc1ccc(C=O)cc1F + C#N = C#Cc1ccc(C(O)C#N)cc1F", "delta_h_kj_per_mol": -37}
{"reaction": "C#Cc1ccc(C=O)cc1F + ClCl = C#Cc1ccc(C=O)c(Cl)c1F + Cl", "delta_h_kj_per_mol": -102}
{"reaction": "C#Cc1ccc(C=O)cc1F + O[N+](=O)[O-] = C#Cc1cc([N+](=O)[O-])c(C=O)cc1F + O", "delta_h_kj_per_mol": -97}
{"reaction": "C#Cc1ccc(C=O)cc1F + C = C#C + Cc1ccc(C=O)cc1F", "delta_h_kj_per_mol": 22}
{"reaction": "C#Cc1ccc(C=O)cc1F + ClCl = C#Cc1c(F)cc(C=O)cc1Cl + Cl", "delta_h_kj_per_mol": -113}
{"reaction": "C1CC2COCC2N1 + ClCl = ClC1CNC2COCC12 + Cl", "delta_h_kj_per_mol": -134}
{"reaction": "C1CC2COCC2N1 + ClCl = ClC1OCC2CCNC21 + Cl", "delta_h_kj_per_mol": -147}
{"reaction": "C=CC=C(C(=O)B(O)O)N(C)C + C=CC=C = CN(C)C(=CC1CC=CCC1)C(=O)B(O)O", "delta_h_kj_per_mol": -151}
{"reaction": "C=CC=C(C(=O)B(O)O)N(C)C + ClCl = C=CC=C(C(=O)B(O)O)N(C)CCl + Cl", "delta_h_kj_per_mol": -131}
{"reaction": "C=CC=C(C(=O)B(O)O)N(C)C + [H][H] = CCC=C(C(=O)B(O)O)N(C)C", "delta_h_kj_per_mol": -100}
{"reaction": "C=CC=C(C(=O)B(O)O)N(C)C + [H][H] = C=CCC(C(=O)B(O)O)N(C)C", "delta_h_kj_per_mol": -88}
{"reaction": "C=CC=C(C(=O)B(O)O)N(C)C + O = CC(O)C=C(C(=O)B(O)O)N(C)C", "delta_h_kj_per_mol": -41}
{"reaction": "C=CC=C(C(=O)B(O)O)N(C)C + C=C = CN(C)C1(C(=O)B(O)O)C=CCCC1", "delta_h_kj_per_mol": -158}
{"reaction": "C=CC=C(C(=O)B(O)O)N(C)C + CN = C=CC=C(C(=NC)B(O)O)N(C)C + O", "delta_h_kj_per_mol": -3}
{"reaction": "C=CC=C(C(=O)B(O)O)N(C)C + O = C=CC(O)C(C(=O)B(O)O)N(C)C", "delta_h_kj_per_mol": -3}
{"reaction": "CSCN=CCCN + [H][H] = CSCNCCCN", "delta_h_kj_per_mol": -85}
{"reaction": "CSCN=CCCN + ClCl = CSCN=CCC(N)Cl + Cl", "delta_h_kj_per_mol": -148}
{"reaction": "CSCN=CCCN + C = CCC=NCSC + CN", "delta_h_kj_per_mol": 20}
{"reaction": "CSCN=CCCN + OO = CS(=O)CN=CCCN + O", "delta_h_kj_per_mol": -230}
{"reaction": "CSCN=CCCN + C = CC=NCSC + CCN", "delta_h_kj_per_mol": 13}
{"reaction": "CSCN=CCCN + ClCl = CSCN=CC(Cl)CN + Cl", "delta_h_kj_per_mol": -126}
{"reaction": "CC(C)(C)c1cncc(O)c1 + C = CC + CC(C)c1cncc(O)c1", "delta_h_kj_per_mol": 15}
{"reaction": "CC(C)(C)c1cncc(O)c1 + O[N+](=O)[O-] = CC(C)(C)c1cc(O)cnc1[N+](=O)[O-] + O", "delta_h_kj_per_mol": -103}
{"reaction": "CC(C)(C)c1cncc(O)c1 + ClCl = CC(C)(C)c1cc(O)cnc1Cl + Cl", "delta_h_kj_per_mol": -114}
{"reaction": "CC(C)(C)c1cncc(O)c1 + O[N+](=O)[O-] = CC(C)(C)c1cncc(O)c1[N+](=O)[O-] + O", "delta_h_kj_per_mol": -94}
{"reaction": "CC(C)(C)c1cncc(O)c1 + ClCl = CC(C)(C)c1cnc(Cl)c(O)c1 + Cl", "delta_h_kj_per_mol": -139}
{"reaction": "CC(C)(C)c1cncc(O)c1 + ClCl = CC(C)(CCl)c1cncc(O)c1 + Cl", "delta_h_kj_per_mol": -118}
{"reaction": "Nc1nc(=O)[nH]cc1[SiH3] + O[N+](=O)[O-] = Nc1nc(=O)[nH]c([N+](=O)[O-])c1[SiH3] + O", "delta_h_kj_per_mol": -111}
{"reaction": "Nc1nc(=O)[nH]cc1[SiH3] + ClCl = Nc1nc(=O)[nH]c(Cl)c1[SiH3] + Cl", "delta_h_kj_per_mol": -118}